## Geometry, calculated (isolated molecules, Å, at the energy minimum)

23
C8H4N6O5
H -0.370 -1.481 0.399
C -4.390 -1.182 1.825
O -0.680 2.420 -0.649
H 3.876 -1.847 -0.833
N 0.418 0.447 -0.238
O -3.067 1.451 -0.046
H 1.080 3.494 -0.361
C 1.719 -1.315 -0.316
O 3.584 -2.740 -0.598
C -3.605 -0.237 1.097
N -5.015 -1.953 2.418
N 2.024 2.063 -1.124
N 2.489 -0.233 -0.726
C -1.990 0.711 0.235
C -0.694 1.280 -0.261
N -4.145 0.812 0.529
O 1.884 3.034 -0.095
N -2.247 -0.345 0.938
C 1.704 0.796 -0.679
O 1.669 -3.637 0.111
H 2.999 2.072 -1.393
C 0.463 -0.934 0.005
C 2.294 -2.675 -0.238

Structure: N#Cc1noc(C(=O)n2cc(C(=O)O)nc2NO)n1

36
C13H16N4O3
H -4.133 -1.394 2.018
C 0.958 -0.866 0.865
O -1.540 0.261 -5.323
C 2.217 -0.235 0.282
H -1.463 -2.044 0.245
C -0.318 0.244 -0.986
N 2.329 1.602 -3.146
H 0.225 -1.620 2.743
H 0.379 1.039 -1.253
H 1.110 0.202 4.169
C 1.013 0.341 3.092
O -3.441 -1.765 1.466
H 0.905 -1.863 0.420
H -0.310 2.047 3.226
C -0.489 1.204 1.263
H 3.085 -0.590 0.846
O 2.316 -0.638 -1.077
C -1.920 -0.203 -4.124
C 1.056 -1.008 2.385
C -0.355 -0.115 0.476
N -1.076 -0.318 -1.843
H 2.199 0.855 0.360
N -0.299 0.842 -5.216
C 1.307 1.221 -3.532
H 0.260 1.900 0.876
C -0.292 1.057 2.768
H 2.856 -0.004 -1.555
C -1.504 -1.060 0.705
C 0.035 0.725 -3.949
N -2.506 -0.718 1.407
H 1.974 -1.546 2.629
C -0.977 0.059 -3.180
H -1.466 1.638 1.051
H -1.126 0.493 3.186
H 1.863 0.955 2.778
H -2.874 -0.695 -4.072

Structure: N#Cc1nocc1/N=C/[C@]1(/C=N/O)CCCC[C@@H]1CO

36
C13H16N4O3
H 0.559 1.486 3.394
C -1.565 -0.467 0.638
H -1.633 0.451 4.006
N 1.247 -0.711 -0.918
C -2.171 -0.092 1.997
H 1.153 1.716 0.988
C 0.230 0.054 -1.022
O 0.579 2.614 -1.207
H -0.758 2.211 2.493
H 1.143 0.042 1.510
H 0.740 3.239 -1.921
N 1.584 1.936 -3.942
H 0.813 -1.846 0.763
H -0.202 0.304 -1.994
H -0.999 -2.232 -0.466
C 0.510 0.908 1.332
C -1.098 -1.927 0.580
H -2.786 0.805 1.885
C -1.230 1.838 -0.207
H -1.879 -2.547 1.021
O 2.910 -2.494 -3.522
C 2.391 -2.404 -2.287
C 1.845 -1.176 -2.089
C 1.827 0.832 -3.696
H -2.267 1.965 0.077
H -0.557 -0.734 3.270
O 0.092 -2.220 1.285
H -2.850 -0.892 2.299
C 2.113 -0.518 -3.331
C -0.488 0.580 0.199
N -0.773 2.810 -0.898
H 2.470 -3.276 -1.664
H -2.373 -0.416 -0.104
C -0.192 1.285 2.630
C -1.131 0.173 3.079
N 2.748 -1.299 -4.179

Structure: N#Cc1nocc1/N=C/[C@]1(/C=N\O)CCCC[C@@H]1CO

30
C9H12N6O3
O 1.077 -1.969 -0.612
N -0.153 1.336 -0.005
C -1.155 -2.139 3.105
H -0.397 1.476 2.022
H 2.788 -1.076 -1.218
O -0.189 2.932 -1.602
H -0.918 -0.205 -1.201
C 1.822 -0.784 -0.805
H -0.475 1.673 -3.195
N -0.454 -0.505 1.356
C -0.536 -0.929 2.662
H 0.514 3.345 0.255
H -1.872 1.819 -2.089
C 1.129 0.143 -1.799
C -0.342 0.779 1.186
C -0.783 1.759 -2.161
H -1.263 3.124 0.153
H 2.005 -0.273 0.144
N -0.038 -0.329 3.714
N -1.036 -2.239 4.402
N -2.374 -3.866 1.628
C -1.829 -3.111 2.314
O -0.354 -1.133 4.787
H 0.393 -1.753 0.038
H 0.584 -1.456 -2.905
H 1.736 -0.560 -3.616
C -0.289 2.787 -0.221
N 0.879 -0.502 -3.084
H 1.759 1.021 -1.963
C -0.230 0.636 -1.290

Structure: N#Cc1nonc1/N=C/N1COC[C@H]1[C@H](N)CO

33
C11H14N6OS
H -1.794 2.121 1.383
H 2.254 0.734 3.535
H -2.295 0.553 2.003
N -0.304 -0.471 -1.615
H -1.821 2.462 -1.094
H 0.158 1.497 -2.156
H 3.721 0.741 1.529
H 1.874 -0.621 2.476
H 0.351 2.023 2.620
C -1.799 1.374 -1.193
O 0.617 -4.033 -3.806
C 0.385 0.935 2.488
N -1.434 -3.113 0.244
C -0.242 -3.216 -2.044
H 0.437 2.295 0.120
N 0.266 -0.765 -2.686
H -0.184 0.503 3.314
H -0.290 -0.509 1.048
N -0.008 -4.356 -2.639
C 0.256 -2.162 -2.871
N -2.480 0.793 -0.053
C -1.762 1.043 1.188
C -0.325 0.957 -1.338
S 2.126 0.636 -0.186
C 1.833 0.466 2.563
C -0.304 0.578 1.176
C 2.690 1.086 1.470
C 0.412 1.208 -0.018
H 2.696 2.175 1.556
H -2.338 1.118 -2.105
C -0.896 -3.157 -0.779
H -2.577 -0.206 -0.186
N 0.777 -2.686 -3.942

Structure: N#Cc1nonc1/N=N/[C@H]1CNC[C@@H]2CCCS[C@H]21

17
C8H2BrN5S
C 1.101 -0.418 1.548
Br 1.547 1.170 -3.408
C 1.308 -1.459 4.900
N 0.575 -0.807 2.690
C 1.597 -1.022 3.562
N 2.849 -0.833 3.192
C -0.191 0.195 -0.646
N 1.073 -1.811 5.976
S 2.819 -0.344 1.631
H -3.044 0.279 -1.489
N -1.167 1.185 -4.004
H -3.189 1.030 -3.913
N -2.339 0.919 -3.391
C -0.265 0.950 -3.071
C -0.846 0.531 -1.847
C 0.377 -0.093 0.383
C -2.205 0.528 -2.114

Structure: N#Cc1nsc(C#Cc2c[nH]nc2Br)n1